## Calculated bond dissociation enthalpies (gas phase, 298.15 K, machine-learned potential, ±2 kJ/mol)

### c1ncc2c(n1)NCN2

bond	radicals formed	bond dissociation enthalpy (kJ/mol)
N-H	c1ncc2c(n1)NC[N]2 + [H]	322
N-H	c1ncc2c(n1)[N]CN2 + [H]	348
C-H	[CH]1Nc2cncnc2N1 + [H]	353
C-H	[c]1ncnc2c1NCN2 + [H]	450
C-H	[c]1ncc2c(n1)NCN2 + [H]	456

### c1ncc2c(n1)SCC2

bond	radicals formed	bond dissociation enthalpy (kJ/mol)
C-H	[CH]1CSc2ncncc21 + [H]	356
C-H	[CH]1Cc2cncnc2S1 + [H]	382
C-H	[c]1ncnc2c1CCS2 + [H]	446
C-H	[c]1ncc2c(n1)SCC2 + [H]	456